Electron affinities of radicals, calculated (isolated molecules, 298.15 K, ±0.02 eV)

{"radical": "N[C](CCO)C(=O)O", "anion": "N[C-](CCO)C(=O)O", "electron_affinity_ev": 1.415}